Enthalpies of homolysis, computed (isolated molecules, 298.15 K, from a machine-learned potential, ±0.4 kcal/mol)

O=CN1CCCCC1:

bond: radicals formed | enthalpy of homolysis (kcal/mol)
C-N: [CH]=O + C1CC[N]CC1 | 95.1
C-H: O=[C]N1CCCCC1 + [H] | 94.2
C-H: O=CN1[CH]CCCC1 + [H] | 96.2
C-H: O=CN1C[CH]CCC1 + [H] | 100.5
C-H: O=CN1CC[CH]CC1 + [H] | 99.3

CC(=O)C(O)C(N)=O:

C-C: [CH3] + NC(=O)C(O)[C]=O | 89.3
C-C: C[C]=O + NC(=O)[CH]O | 72.4
C-O: CC(=O)[CH]C(N)=O + [OH] | 89.7
C-C: CC(=O)[CH]O + N[C]=O | 71.6
C-N: CC(=O)C(O)[C]=O + [NH2] | 103.9
C-H: [CH2]C(=O)C(O)C(N)=O + [H] | 95.9
C-H: CC(=O)[C](O)C(N)=O + [H] | 76.6
O-H: CC(=O)C([O])C(N)=O + [H] | 109.9
N-H: CC(=O)C(O)C([NH])=O + [H] | 115.9

COCCCOC:

C-O: [CH3] + COCCC[O] | 83.5
C-O: C[O] + [CH2]CCOC | 86.5
C-C: [CH2]OC + [CH2]COC | 87.8
C-H: [CH2]OCCCOC + [H] | 96.1
C-H: CO[CH]CCOC + [H] | 95.5
C-H: COC[CH]COC + [H] | 101.6

Sc1ccc(Br)s1:

C-S: [SH] + Brc1cc[c]s1 | 91.8
C-Br: Sc1cc[c]s1 + [Br] | 82.9
S-H: [S]c1ccc(Br)s1 + [H] | 74.0
C-H: Sc1[c]cc(Br)s1 + [H] | 116.1
C-H: Sc1c[c]c(Br)s1 + [H] | 116.7

CC(C)(CN)CO:

C-C: [CH3] + C[C](CN)CO | 89.5
C-C: C[C](C)CO + [CH2]N | 83.0
C-N: [CH2]C(C)(C)CO + [NH2] | 88.5
C-C: C[C](C)CN + [CH2]O | 87.5
C-O: [CH2]C(C)(C)CN + [OH] | 97.6
C-H: [CH2]C(C)(CN)CO + [H] | 101.6
C-H: CC(C)([CH]N)CO + [H] | 93.3
N-H: CC(C)(C[NH])CO + [H] | 100.2
C-H: CC(C)([CH]O)CN + [H] | 93.7
O-H: CC(C)(CN)C[O] + [H] | 106.4

CC(=O)NCC=CCN:

C-C: [CH3] + NCC=CCN[C]=O | 88.3
C-N: C[C]=O + [NH]CC=CCN | 97.1
C-N: CC([NH])=O + [CH2]C=CCN | 81.0
C-C: [CH2]NC(C)=O + [CH]=CCN | 94.7
C-C: [CH]=CCNC(C)=O + [CH2]N | 93.9
C-N: [CH2]C=CCNC(C)=O + [NH2] | 71.4
C-H: [CH2]C(=O)NCC=CCN + [H] | 98.5
N-H: CC(=O)[N]CC=CCN + [H] | 108.3
C-H: CC(=O)N[CH]C=CCN + [H] | 80.6
C-H: CC(=O)NC[C]=CCN + [H] | 108.5
C-H: CC(=O)NCC=[C]CN + [H] | 108.3
C-H: CC(=O)NCC=C[CH]N + [H] | 77.5
N-H: CC(=O)NCC=CC[NH] + [H] | 100.8